Reaction enthalpies from bond strengths (calculated, isolated molecules, 298.15 K, bond dissociation enthalpies in kJ/mol, ±3 kJ/mol)

O=C(O)CNC(=O)NCc1ccccc1 + N → NNCC(=O)O + O=CNCc1ccccc1; broken N-C in O=C(O)CNC(=O)NCc1ccccc1 396.6, N-H in N 448.6; formed N-N in NNCC(=O)O 276.7, C-H in O=CNCc1ccccc1 394.5; ΔH 845.2 - 671.2 = 174.0 kJ/mol